Geometry and vibrations, computed (isolated molecules, Å, at the energy minimum):

CC(C)[C@@H]1CCCc2nnncc21, C10H15N3

28
CC(C)[C@@H]1CCCc2nnncc21 C10H15N3
C -2.2880 -0.7504 1.6198
C -1.6860 -0.1765 0.3420
C -1.8482 1.3398 0.3061
C -0.2242 -0.6348 0.1616
C 0.6901 -0.2173 1.3154
C 2.1536 -0.4861 0.9901
C 2.5968 0.3941 -0.1692
C 1.6427 0.2860 -1.3202
N 2.1155 0.6732 -2.5157
N 1.3659 0.5965 -3.5942
N 0.1368 0.1064 -3.5383
C -0.3555 -0.2830 -2.3628
C 0.3489 -0.1994 -1.1703
H -2.1580 -1.8320 1.6701
H -1.8276 -0.3117 2.5050
H -3.3553 -0.5361 1.6646
H -2.2553 -0.5912 -0.4936
H -2.9057 1.6019 0.3194
H -1.4075 1.7782 -0.5889
H -1.3865 1.8076 1.1755
H -0.2419 -1.7315 0.1450
H 0.3962 -0.7515 2.2178
H 0.5665 0.8495 1.5193
H 2.7797 -0.2984 1.8615
H 2.2818 -1.5386 0.7236
H 2.6356 1.4389 0.1501
H 3.5931 0.1403 -0.5276
H -1.3634 -0.6738 -2.4061

Harmonic vibrations (cm^-1): 40, 65, 103, 157, 210, 227, 260, 278, 296, 297, 377, 384, 419, 438, 476, 511, 574, 604, 663, 752, 803, 821, 864, 875, 907, 930, 938, 959, 975, 978, 1008, 1022, 1051, 1081, 1114, 1134, 1158, 1190, 1211, 1216, 1229, 1260, 1275, 1299, 1319, 1351, 1369, 1371, 1376, 1385, 1402, 1409, 1427, 1429, 1476, 1493, 1497, 1503, 1507, 1514, 1519, 1575, 1600, 2995, 3030, 3034, 3035, 3036, 3039, 3042, 3095, 3098, 3106, 3110, 3112, 3116, 3116, 3186
Zero-point energy: 151.7 kcal/mol
Entropy at 298.15 K (vibrations below 60 cm^-1 counted as 60): 444.9 J/(mol K)
Rotational constants (GHz): 1.247, 0.677, 0.494

CC[C@@H]([SiH3])Br, C3H9BrSi

14
CC[C@@H]([SiH3])Br C3H9BrSi
C -0.7858 1.8622 -0.4742
C -0.3660 0.4097 -0.6387
C 0.2478 -0.2055 0.6104
Si 0.6609 -2.0316 0.4458
Br 1.9449 0.6861 1.0599
H 0.0702 2.4878 -0.2292
H -1.5190 1.9632 0.3260
H -1.2329 2.2406 -1.3920
H -1.2415 -0.1968 -0.8928
H 0.3372 0.3092 -1.4675
H -0.3839 -0.0190 1.4788
H 1.5963 -2.2000 -0.6805
H 1.2594 -2.5339 1.6935
H -0.5877 -2.7721 0.1605

Harmonic vibrations (cm^-1): 104, 144, 168, 177, 219, 304, 368, 494, 629, 668, 790, 803, 924, 939, 958, 963, 1045, 1081, 1109, 1157, 1251, 1321, 1382, 1417, 1481, 1504, 1512, 2236, 2267, 2278, 3017, 3042, 3067, 3086, 3118, 3130
Zero-point energy: 68.8 kcal/mol
Entropy at 298.15 K (vibrations below 60 cm^-1 counted as 60): 366.4 J/(mol K)
Rotational constants (GHz): 2.288, 2.041, 1.138

CN[C@@H]1C[C@](COC(=O)CN(C)C)(C(=O)Oc2nnc(Cl)[nH]2)CN1, C13H21ClN6O4

45
CN[C@@H]1C[C@](COC(=O)CN(C)C)(C(=O)Oc2nnc(Cl)[nH]2)CN1 C13H21ClN6O4
C 4.5720 -0.8668 -1.2142
N 3.3515 -0.4819 -0.5216
C 3.4622 0.7971 0.1792
C 2.1702 1.0442 0.9385
C 1.2002 1.4064 -0.1963
C 0.1087 2.3862 0.2206
O -0.7441 1.7019 1.1455
C -2.0740 1.8620 0.9847
O -2.5722 2.6881 0.2665
C -2.8235 0.8149 1.7728
N -2.9186 -0.3960 0.9647
C -3.9193 -0.2448 -0.0824
C -3.2467 -1.5338 1.8128
C 0.4662 0.2133 -0.7814
O -0.0697 0.2194 -1.8588
O 0.3922 -0.8304 0.0853
C -0.3432 -1.9237 -0.2040
N -0.3924 -2.9378 0.6059
N -1.2510 -3.8637 0.0208
C -1.6502 -3.3405 -1.0982
Cl -2.7261 -4.0433 -2.2056
N -1.1059 -2.1109 -1.3089
C 2.1103 2.0451 -1.2758
N 3.4667 1.9316 -0.7246
H 4.4616 -1.8751 -1.6058
H 4.7418 -0.2062 -2.0640
H 5.4624 -0.8341 -0.5741
H 3.0991 -1.2016 0.1448
H 4.3553 0.8426 0.8134
H 2.3013 1.9061 1.5907
H 1.8393 0.1990 1.5329
H 0.5529 3.2516 0.7111
H -0.4772 2.7151 -0.6353
H -3.8084 1.2133 2.0487
H -2.2592 0.5850 2.6741
H -4.9263 -0.0882 0.3319
H -3.9360 -1.1474 -0.6920
H -3.6768 0.6047 -0.7173
H -2.4527 -1.6916 2.5396
H -4.1999 -1.3903 2.3432
H -3.3234 -2.4309 1.2016
H -1.2157 -1.4607 -2.0690
H 1.8588 3.0959 -1.4260
H 1.9748 1.5257 -2.2241
H 4.1652 1.8508 -1.4497

Harmonic vibrations (cm^-1): 18, 24, 35, 39, 50, 58, 69, 86, 97, 103, 114, 137, 152, 174, 203, 218, 230, 243, 252, 262, 271, 278, 305, 322, 360, 368, 383, 394, 403, 431, 436, 456, 478, 489, 519, 562, 594, 660, 674, 682, 717, 720, 753, 755, 788, 794, 846, 867, 880, 889, 905, 938, 975, 990, 1006, 1008, 1012, 1027, 1029, 1059, 1066, 1072, 1086, 1103, 1113, 1125, 1132, 1142, 1159, 1165, 1173, 1182, 1204, 1210, 1217, 1239, 1260, 1284, 1298, 1302, 1312, 1328, 1353, 1368, 1386, 1393, 1409, 1413, 1448, 1450, 1462, 1473, 1475, 1483, 1489, 1491, 1497, 1505, 1507, 1509, 1517, 1518, 1519, 1524, 1531, 1593, 1787, 1804, 2952, 2956, 2980, 2987, 3000, 3044, 3068, 3078, 3081, 3086, 3089, 3091, 3115, 3129, 3133, 3134, 3137, 3159, 3517, 3558, 3636
Zero-point energy: 229.6 kcal/mol
Entropy at 298.15 K (vibrations below 60 cm^-1 counted as 60): 687.7 J/(mol K)
Rotational constants (GHz): 0.294, 0.180, 0.131